**Conformers, computed (gas phase, atoms numbered as in the SMILES, hydrogens last, ±0.004 eV)**

**CC(=O)/C=C/[C@H](O)C#N**

conformer	shape	relative energy (eV)
1	C1-C2-C4-C5 2°; C4-C5-C6-O7 -6°; C5-C6-O7-H16 -64°	0.000
2	C1-C2-C4-C5 -174°; C4-C5-C6-O7 0°; C5-C6-O7-H16 -179°	0.005
3	C1-C2-C4-C5 -179°; C4-C5-C6-O7 -2°; C5-C6-O7-H16 -179°	0.005
4	C1-C2-C4-C5 2°; C4-C5-C6-O7 -119°; C5-C6-O7-H16 61°	0.039
5	C1-C2-C4-C5 177°; C4-C5-C6-O7 -119°; C5-C6-O7-H16 -65°	0.045

**CC(=O)/C=C\[C@H](O)C#N**

conformer	shape	relative energy (eV)
1	C1-C2-C4-C5 157°; C4-C5-C6-O7 63°; C5-C6-O7-H16 -63°; hydrogen bond O7-H···O3 1.84 Å	0.000
2	C1-C2-C4-C5 -162°; C4-C5-C6-O7 -74°; C5-C6-O7-H16 73°; hydrogen bond O7-H···O3 1.97 Å	0.004

**C[P@H]COC(F)(F)F**

conformer	shape	relative energy (eV)
1	C1-P2-C3-O4 -50°; P2-C3-O4-C5 177°; C3-O4-C5-F6 -60°	0.000
2	C1-P2-C3-O4 -46°; P2-C3-O4-C5 -108°; C3-O4-C5-F6 178°	0.045
3	C1-P2-C3-O4 77°; P2-C3-O4-C5 178°; C3-O4-C5-F6 -61°	0.064
4	C1-P2-C3-O4 -178°; P2-C3-O4-C5 172°; C3-O4-C5-F6 177°	0.095
5	C1-P2-C3-O4 75°; P2-C3-O4-C5 107°; C3-O4-C5-F6 64°	0.109

**CC(=O)[C@](CCl)(NCSc1onnc1[N+](=O)[O-])Nc1ccccc1**

conformer	shape	relative energy (eV)
1	C1-C2-C4-C5 -71°; C2-C4-C5-Cl6 77°; C2-C4-N7-C8 -148°; C4-N7-C8-S9 -169°; N7-C8-S9-C10 72°; hydrogen bond N7-H···O3 2.07 Å	0.000
2	C1-C2-C4-C5 -79°; C2-C4-C5-Cl6 75°; C2-C4-N7-C8 -138°; C4-N7-C8-S9 -82°; N7-C8-S9-C10 117°; hydrogen bond N7-H···O3 2.05 Å	0.009
3	C1-C2-C4-C5 -50°; C2-C4-C5-Cl6 -55°; C2-C4-N7-C8 -160°; C4-N7-C8-S9 -166°; N7-C8-S9-C10 49°	0.091
4	C1-C2-C4-C5 -65°; C2-C4-C5-Cl6 173°; C2-C4-N7-C8 55°; C4-N7-C8-S9 91°; N7-C8-S9-C10 58°	0.127
5	C1-C2-C4-C5 -162°; C2-C4-C5-Cl6 179°; C2-C4-N7-C8 55°; C4-N7-C8-S9 169°; N7-C8-S9-C10 -55°	0.137